**Conformers, calculated (gas phase, atoms numbered as in the SMILES, hydrogens last, from a machine-learned potential, ±0.4 kJ/mol)**

COC(=O)[C@@H]1N[C@@H]2NCCC[C@H]2[C@@H]1[C@@H](C)c1cnsn1:

| conformer | shape | relative energy (kJ/mol) |
| --- | --- | --- |
| 1 | C1-O2-C3-O4 2°; O2-C3-C5-N6 -160°; C12-C13-C14-C15 -43°; C13-C14-C16-C17 68°; N6 on C7 equatorial; C13 on C12 equatorial; hydrogen bond N6-H···O4 2.19 Å | 0.0 |
| 2 | C1-O2-C3-O4 -1°; O2-C3-C5-N6 46°; C12-C13-C14-C15 57°; C13-C14-C16-C17 -44°; N6 on C7 equatorial; C13 on C12 equatorial | 4.0 |
| 3 | C1-O2-C3-O4 0°; O2-C3-C5-N6 20°; C12-C13-C14-C15 -43°; C13-C14-C16-C17 71°; N6 on C7 equatorial; C13 on C12 equatorial | 4.7 |
| 4 | C1-O2-C3-O4 1°; O2-C3-C5-N6 38°; C12-C13-C14-C15 52°; C13-C14-C16-C17 151°; N6 on C7 equatorial; C13 on C12 equatorial | 5.4 |
| 5 | C1-O2-C3-O4 4°; O2-C3-C5-N6 -141°; C12-C13-C14-C15 54°; C13-C14-C16-C17 -32°; N6 on C7 equatorial; C13 on C12 equatorial; hydrogen bond N6-H···O4 2.25 Å | 9.8 |

COC(=O)[C@@H]1N[C@@H]2NCCC[C@H]2[C@H]1[C@@H](C)c1cnsn1:

| conformer | shape | relative energy (kJ/mol) |
| --- | --- | --- |
| 1 | C1-O2-C3-O4 1°; O2-C3-C5-N6 -159°; C12-C13-C14-C15 175°; C13-C14-C16-C17 136°; N6 on C7 equatorial; C13 on C12 equatorial; hydrogen bond N6-H···O4 2.24 Å | 0.0 |
| 2 | C1-O2-C3-O4 2°; O2-C3-C5-N6 -162°; C12-C13-C14-C15 60°; C13-C14-C16-C17 71°; N6 on C7 equatorial; C13 on C12 equatorial; hydrogen bond N6-H···O4 2.25 Å | 0.4 |
| 3 | C1-O2-C3-O4 1°; O2-C3-C5-N6 -161°; C12-C13-C14-C15 -74°; C13-C14-C16-C17 86°; N6 on C7 equatorial; C13 on C12 equatorial; hydrogen bond N6-H···O4 2.25 Å | 6.2 |
| 4 | C1-O2-C3-O4 2°; O2-C3-C5-N6 -159°; C12-C13-C14-C15 174°; C13-C14-C16-C17 137°; N6 on C7 equatorial; C13 on C12 equatorial; hydrogen bond N6-H···O4 2.22 Å | 11.3 |
| 5 | C1-O2-C3-O4 1°; O2-C3-C5-N6 30°; C12-C13-C14-C15 -71°; C13-C14-C16-C17 92°; N6 on C7 equatorial; C13 on C12 equatorial | 12.0 |

COC(=O)[C@@H]1NC[C@H](C)N1:

| conformer | shape | relative energy (kJ/mol) |
| --- | --- | --- |
| 1 | C1-O2-C3-O4 -3°; O2-C3-C5-N6 -83°; hydrogen bond N10-H···O4 2.20 Å | 0.0 |
| 2 | C1-O2-C3-O4 0°; O2-C3-C5-N6 -121° | 4.6 |
| 3 | C1-O2-C3-O4 -2°; O2-C3-C5-N6 -73°; hydrogen bond N10-H···O4 2.23 Å | 7.6 |
| 4 | C1-O2-C3-O4 0°; O2-C3-C5-N6 163° | 10.5 |

COC(=O)[C@@H]1NC[C@@H](NC(=O)[C@@H](Cl)CC#Cc2nn[nH]n2)O1:

| conformer | shape | relative energy (kJ/mol) |
| --- | --- | --- |
| 1 | C1-O2-C3-O4 -2°; O2-C3-C5-N6 -103°; C7-C8-N9-C10 -74°; C8-N9-C10-O11 9°; N9-C10-C12-Cl13 -9° | 0.0 |
| 2 | C1-O2-C3-O4 -2°; O2-C3-C5-N6 -102°; C7-C8-N9-C10 -75°; C8-N9-C10-O11 11°; N9-C10-C12-Cl13 -12° | 0.4 |
| 3 | C1-O2-C3-O4 -2°; O2-C3-C5-N6 -101°; C7-C8-N9-C10 -74°; C8-N9-C10-O11 6°; N9-C10-C12-Cl13 7° | 1.5 |
| 4 | C1-O2-C3-O4 -2°; O2-C3-C5-N6 -100°; C7-C8-N9-C10 -75°; C8-N9-C10-O11 6°; N9-C10-C12-Cl13 0° | 1.6 |
| 5 | C1-O2-C3-O4 3°; O2-C3-C5-N6 -178°; C7-C8-N9-C10 -150°; C8-N9-C10-O11 6°; N9-C10-C12-Cl13 6° | 6.9 |

COC(=O)[C@@H]1NC[C@@H](NC(=O)[C@H](Cl)CC#Cc2nn[nH]n2)O1:

| conformer | shape | relative energy (kJ/mol) |
| --- | --- | --- |
| 1 | C1-O2-C3-O4 1°; O2-C3-C5-N6 69°; C7-C8-N9-C10 -72°; C8-N9-C10-O11 3°; N9-C10-C12-Cl13 12°; hydrogen bond N6-H···N21 2.20 Å | 0.0 |
| 2 | C1-O2-C3-O4 2°; O2-C3-C5-N6 -180°; C7-C8-N9-C10 -141°; C8-N9-C10-O11 0°; N9-C10-C12-Cl13 14° | 14.5 |
| 3 | C1-O2-C3-O4 -2°; O2-C3-C5-N6 -100°; C7-C8-N9-C10 -74°; C8-N9-C10-O11 8°; N9-C10-C12-Cl13 0° | 16.7 |
| 4 | C1-O2-C3-O4 2°; O2-C3-C5-N6 -154°; C7-C8-N9-C10 -66°; C8-N9-C10-O11 6°; N9-C10-C12-Cl13 -3° | 18.4 |
| 5 | C1-O2-C3-O4 2°; O2-C3-C5-N6 -155°; C7-C8-N9-C10 -144°; C8-N9-C10-O11 8°; N9-C10-C12-Cl13 1° | 18.6 |

COC(=O)[C@@H]1NC[C@@H](P(C)C)O1:

| conformer | shape | relative energy (kJ/mol) |
| --- | --- | --- |
| 1 | C1-O2-C3-O4 2°; O2-C3-C5-N6 -156°; C7-C8-P9-C10 171°; hydrogen bond N6-H···O4 2.23 Å | 0.0 |
| 2 | C1-O2-C3-O4 2°; O2-C3-C5-N6 -154°; C7-C8-P9-C10 -76°; hydrogen bond N6-H···O4 2.24 Å | 3.2 |
| 3 | C1-O2-C3-O4 -2°; O2-C3-C5-N6 -103°; C7-C8-P9-C10 -81° | 3.2 |
| 4 | C1-O2-C3-O4 -1°; O2-C3-C5-N6 44°; C7-C8-P9-C10 172° | 6.0 |
| 5 | C1-O2-C3-O4 0°; O2-C3-C5-N6 69°; C7-C8-P9-C10 -81° | 6.7 |